## Computed enthalpies of isomers of C14H14 (gas phase, 298.15 K, from a machine-learned potential, ±0.03 eV)

{"isomer": "C#CCc1cccc(/C=C/C2CC2)c1", "enthalpy_above_the_lowest_of_these_ev": 0.841}
{"isomer": "C#CC/C=C/c1cccc(C2CC2)c1", "enthalpy_above_the_lowest_of_these_ev": 0.827}
{"isomer": "C#CC/C=C/c1cccc(CC=C)c1", "enthalpy_above_the_lowest_of_these_ev": 0.594}
{"isomer": "CC#C/C=C\\c1cccc(C2CC2)c1", "enthalpy_above_the_lowest_of_these_ev": 0.510}
{"isomer": "C=C(C)/C=C/c1cccc(C#CC)c1", "enthalpy_above_the_lowest_of_these_ev": 0.000}